# Conformers (computed, isolated molecules, atoms numbered as in the SMILES, hydrogens last, machine-learned potential, ±0.004 eV)

## C[C@H](OC1CC1)C(F)(F)F

conformer,shape,energy above the lowest (eV)
1,C1-C2-O3-C4 147°; C2-O3-C4-C5 -146°; C1-C2-C7-F8 -63°,0.000
2,C1-C2-O3-C4 86°; C2-O3-C4-C5 146°; C1-C2-C7-F8 -177°,0.029
3,C1-C2-O3-C4 -50°; C2-O3-C4-C5 161°; C1-C2-C7-F8 54°,0.101
4,C1-C2-O3-C4 -55°; C2-O3-C4-C5 -164°; C1-C2-C7-F8 53°,0.109

## C[C@H](O[C@H]1C[C@H]2C[C@H](C=O)CN[C@@H]21)c1n[nH]c2ccccc12

conformer,shape,energy above the lowest (eV)
1,C1-C2-O3-C4 171°; C2-O3-C4-C5 87°; C7-C8-C9-O10 16°; C1-C2-C14-N15 -115°; C5 on C6 equatorial; C9 on C8 axial; C4 on C13 equatorial,0.000
2,C1-C2-O3-C4 -52°; C2-O3-C4-C5 -170°; C7-C8-C9-O10 16°; C1-C2-C14-N15 -7°; C5 on C6 equatorial; C9 on C8 axial; C4 on C13 equatorial,0.006
3,C1-C2-O3-C4 -67°; C2-O3-C4-C5 174°; C7-C8-C9-O10 -125°; C1-C2-C14-N15 4°; C5 on C6 equatorial; C9 on C8 axial; C4 on C13 equatorial,0.047
4,C1-C2-O3-C4 64°; C2-O3-C4-C5 158°; C7-C8-C9-O10 16°; C1-C2-C14-N15 -100°; C5 on C6 equatorial; C9 on C8 axial; C4 on C13 equatorial,0.106

## C[C@H](O[C@H]1C[C@@H]2C[C@H](C=O)CN[C@H]21)c1n[nH]c2ccccc12

conformer,shape,energy above the lowest (eV)
1,C1-C2-O3-C4 -172°; C2-O3-C4-C5 -158°; C7-C8-C9-O10 -2°; C1-C2-C14-N15 -119°; C5 on C6 equatorial; C9 on C8 equatorial; C4 on C13 equatorial,0.000
2,C1-C2-O3-C4 160°; C2-O3-C4-C5 89°; C7-C8-C9-O10 -126°; C1-C2-C14-N15 -112°; C5 on C6 equatorial; C9 on C8 equatorial; C4 on C13 equatorial,0.033
3,C1-C2-O3-C4 166°; C2-O3-C4-C5 97°; C7-C8-C9-O10 119°; C1-C2-C14-N15 -118°; C5 on C6 equatorial; C9 on C8 equatorial; C4 on C13 equatorial,0.048
4,C1-C2-O3-C4 178°; C2-O3-C4-C5 -174°; C7-C8-C9-O10 -124°; C1-C2-C14-N15 35°; C5 on C6 equatorial; C9 on C8 equatorial; C4 on C13 equatorial,0.052

## C[C@H](O[C@H]1C[C@@H]2C[C@@H](C=O)CN[C@H]21)c1n[nH]c2ccccc12

conformer,shape,energy above the lowest (eV)
1,C1-C2-O3-C4 178°; C2-O3-C4-C5 -172°; C7-C8-C9-O10 125°; C1-C2-C14-N15 33°; C5 on C6 equatorial; C9 on C8 axial; C4 on C13 equatorial,0.000
2,C1-C2-O3-C4 165°; C2-O3-C4-C5 96°; C7-C8-C9-O10 -4°; C1-C2-C14-N15 -112°; C5 on C6 equatorial; C9 on C8 axial; C4 on C13 equatorial,0.019
3,C1-C2-O3-C4 155°; C2-O3-C4-C5 80°; C7-C8-C9-O10 -15°; C1-C2-C14-N15 -103°; C5 on C6 equatorial; C9 on C8 axial; C4 on C13 equatorial,0.046

## C[C@H](O[C@H]1C[C@H]2CC[C@H]2N1)[N+](=O)[O-]

conformer,shape,energy above the lowest (eV)
1,C1-C2-O3-C4 167°; C2-O3-C4-C5 -176°; C1-C2-N11-O12 106°,0.000
2,C1-C2-O3-C4 170°; C2-O3-C4-C5 179°; C1-C2-N11-O12 -81°,0.055
3,C1-C2-O3-C4 -51°; C2-O3-C4-C5 111°; C1-C2-N11-O12 -61°,0.142
4,C1-C2-O3-C4 -32°; C2-O3-C4-C5 159°; C1-C2-N11-O12 -118°; hydrogen bond N10-H···O13 2.15 Å,0.174

## C[C@H](O[C@H]1C[C@H]2CC[C@@H]2N1)[N+](=O)[O-]

conformer,shape,energy above the lowest (eV)
1,C1-C2-O3-C4 169°; C2-O3-C4-C5 178°; C1-C2-N11-O12 103°,0.000
2,C1-C2-O3-C4 168°; C2-O3-C4-C5 152°; C1-C2-N11-O12 -73°,0.081
3,C1-C2-O3-C4 168°; C2-O3-C4-C5 92°; C1-C2-N11-O12 -114°,0.091